Effects of one substituent, computed (isolated molecules, 298.15 K, ±2 kJ/mol):

Bond dissociation enthalpy:

| substituent | molecule | product | bond dissociation enthalpy (kJ/mol) |
| --- | --- | --- | --- |
| trifluoromethyl | CC(=O)CNS(=O)(=O)CC(F)(F)F | CC(=O)CN[S](=O)=O + [CH2]C(F)(F)F | 296.8 |
| carboxy | CC(=O)CNS(=O)(=O)CC(=O)O | CC(=O)CN[S](=O)=O + [CH2]C(=O)O | 286.8 |
| acetamido | CC(=O)CNS(=O)(=O)CNC(C)=O | CC(=O)CN[S](=O)=O + [CH2]NC(C)=O | 303.3 |
| bromo | CC(=O)CNS(=O)(=O)CBr | CC(=O)CN[S](=O)=O + [CH2]Br | 293.5 |
| ethyl | CCCS(=O)(=O)NCC(C)=O | [CH2]CC + CC(=O)CN[S](=O)=O | 314.4 |
| fluoro | CC(=O)CNS(=O)(=O)CF | CC(=O)CN[S](=O)=O + [CH2]F | 298.5 |
| cyano | CC(=O)CNS(=O)(=O)CC#N | CC(=O)CN[S](=O)=O + [CH2]C#N | 266.0 |
| acetoxy | CC(=O)CNS(=O)(=O)COC(C)=O | CC(=O)CN[S](=O)=O + [CH2]OC(C)=O | 304.9 |

| substituent | molecule | product | bond dissociation enthalpy (kJ/mol) |
| --- | --- | --- | --- |
| methoxycarbonyl | COC(=O)CCCCC=[N+]=[N-] | COC(=O)CC[CH]CC=[N+]=[N-] + [H] | 416.4 |
| methylthio | CSCCCCC=[N+]=[N-] | CSCC[CH]CC=[N+]=[N-] + [H] | 414.2 |
| chloro | [N-]=[N+]=CCCCCCl | [N-]=[N+]=CC[CH]CCCl + [H] | 417.4 |
| bromo | [N-]=[N+]=CCCCCBr | [N-]=[N+]=CC[CH]CCBr + [H] | 415.3 |
| acetoxy | CC(=O)OCCCCC=[N+]=[N-] | CC(=O)OCC[CH]CC=[N+]=[N-] + [H] | 414.8 |
| H | CCCCC=[N+]=[N-] | CC[CH]CC=[N+]=[N-] + [H] | 415.2 |
| isopropyl | CC(C)CCCCC=[N+]=[N-] | CC(C)CC[CH]CC=[N+]=[N-] + [H] | 415.9 |
| carboxy | [N-]=[N+]=CCCCCC(=O)O | [N-]=[N+]=CC[CH]CCC(=O)O + [H] | 416.8 |

Deprotonation enthalpy:

| substituent | molecule | product | deprotonation enthalpy (kJ/mol) |
| --- | --- | --- | --- |
| cyano | CC(=O)OCOCC#N | CC(=O)OCO[CH-]C#N | 1537.8 |
| carboxy | CC(=O)OCOCC(=O)O | CC(=O)OCO[CH-]C(=O)O | 1526.3 |
| methylsulfonyl | CC(=O)OCOCS(C)(=O)=O | CC(=O)OCO[CH-]S(C)(=O)=O | 1514.7 |
| formyl | CC(=O)OCOCC=O | CC(=O)OCO[CH-]C=O | 1492.8 |
| carbamoyl | CC(=O)OCOCC(N)=O | CC(=O)OCO[CH-]C(N)=O | 1554.5 |
| acetyl | CC(=O)COCOC(C)=O | CC(=O)[CH-]OCOC(C)=O | 1505.7 |
| methoxycarbonyl | COC(=O)COCOC(C)=O | COC(=O)[CH-]OCOC(C)=O | 1523.3 |
| nitro | CC(=O)OCOC[N+](=O)[O-] | CC(=O)OCO[CH-][N+](=O)[O-] | 1470.9 |